Reaction thermochemistry, calculated (gas phase, 298.15 K, ±2 kJ/mol)

| reaction | type | heat of reaction (kJ/mol) | Gibbs energy of reaction (kJ/mol) |
| --- | --- | --- | --- |
| CC=O + CCC(F)CCl ⇌ CC(=O)CC(F)CCl + C | reverse of the exchange of groups with methane | -39.0 | -30.2 |
| CC(CC(F)CCl)=NO + O ⇌ CC(=O)CC(F)CCl + NO | reverse of the oxime formation | 42.4 | 32.5 |
| CCC(F)NC(C)=O + CO ⇌ CC(=O)NC(F)CCO + C | reverse of the exchange of groups with methane | -34.1 | -23.3 |
| CC(=O)NC(F)CC=O + [H][H] ⇌ CC(=O)NC(F)CCO | reverse of the loss of hydrogen from the alcohol | -79.4 | -39.2 |